Molecules relaxed and distorted: calculated positions (Å); atoms in the order of the SMILES, hydrogens last

**C=CCO[C@H](C=C)C=O**

0.243 eV higher:
C1: at (2.458, 0.133, 0.317)
C2: at (2.008, 1.015, -0.572)
C3: at (0.698, 0.898, -1.294)
O4: at (-0.099, -0.176, -0.835)
C5: at (-0.752, 0.187, 0.400)
C6: at (-1.239, -1.117, 1.037)
C7: at (-1.030, -2.340, 0.556)
C8: at (-2.049, 0.942, 0.001)
O9: at (-2.579, 1.714, 0.759)
H10: at (3.416, 0.270, 0.798)
H11: at (1.880, -0.742, 0.579)
H12: at (2.603, 1.884, -0.828)
H13: at (0.150, 1.846, -1.218)
H14: at (0.874, 0.717, -2.354)
H15: at (-0.190, 0.739, 1.027)
H16: at (-1.771, -0.963, 1.968)
H17: at (-1.375, -3.209, 1.097)
H18: at (-0.506, -2.488, -0.375)
H19: at (-2.449, 0.735, -1.009)

Relaxed:
C1: at (2.458, 0.133, 0.317)
C2: at (2.008, 1.015, -0.572)
C3: at (0.698, 0.898, -1.294)
O4: at (-0.099, -0.176, -0.835)
C5: at (-0.801, 0.139, 0.345)
C6: at (-1.239, -1.117, 1.037)
C7: at (-1.030, -2.340, 0.556)
C8: at (-2.049, 0.942, 0.001)
O9: at (-2.579, 1.714, 0.759)
H10: at (3.416, 0.270, 0.798)
H11: at (1.880, -0.742, 0.579)
H12: at (2.603, 1.884, -0.828)
H13: at (0.150, 1.846, -1.218)
H14: at (0.874, 0.717, -2.354)
H15: at (-0.190, 0.739, 1.027)
H16: at (-1.771, -0.963, 1.968)
H17: at (-1.375, -3.209, 1.097)
H18: at (-0.506, -2.488, -0.375)
H19: at (-2.449, 0.735, -1.009)

**Nc1ccc(C/C(O)=C/Oc2ccccc2)cc1**

2.539 eV higher:
N1: at (-1.201, 4.795, 0.099)
C2: at (-1.193, 3.548, -0.588)
C3: at (-2.397, 2.760, -0.493)
C4: at (-2.460, 1.510, -1.121)
C5: at (-1.347, 1.010, -1.816)
C6: at (-1.241, -0.374, -2.439)
C7: at (-0.868, -1.415, -1.552)
O8: at (-0.878, -2.637, -2.119)
C9: at (-0.551, -1.268, -0.272)
O10: at (-0.227, -2.456, 0.483)
C11: at (0.983, -2.315, 1.283)
C12: at (1.862, -1.365, 1.202)
C13: at (2.982, -1.303, 1.984)
C14: at (3.146, -2.253, 3.001)
C15: at (2.173, -3.302, 3.132)
C16: at (1.094, -3.361, 2.230)
C17: at (-0.140, 1.745, -1.863)
C18: at (-0.047, 3.040, -1.253)
H19: at (-1.990, 5.174, 0.273)
H20: at (-0.490, 5.428, -0.293)
H21: at (-3.199, 3.126, 0.010)
H22: at (-3.298, 0.899, -1.047)
H23: at (-2.347, -0.633, -2.684)
H24: at (-0.809, -0.423, -3.325)
H25: at (-0.490, -3.272, -1.429)
H26: at (-0.649, -0.341, 0.276)
H27: at (1.721, -0.522, 0.422)
H28: at (3.705, -0.476, 1.875)
H29: at (3.980, -2.323, 3.579)
H30: at (2.300, -4.086, 3.742)
H31: at (0.412, -4.091, 2.236)
H32: at (0.610, 1.383, -2.420)
H33: at (0.793, 3.610, -1.310)

Relaxed:
N1: at (-1.128, 4.752, 0.121)
C2: at (-1.210, 3.529, -0.551)
C3: at (-2.376, 2.765, -0.503)
C4: at (-2.429, 1.523, -1.123)
C5: at (-1.330, 1.006, -1.804)
C6: at (-1.374, -0.360, -2.427)
C7: at (-0.878, -1.444, -1.524)
O8: at (-0.829, -2.660, -2.137)
C9: at (-0.528, -1.283, -0.248)
O10: at (-0.174, -2.411, 0.474)
C11: at (0.935, -2.314, 1.277)
C12: at (1.870, -1.292, 1.163)
C13: at (2.970, -1.284, 2.019)
C14: at (3.140, -2.282, 2.968)
C15: at (2.198, -3.304, 3.064)
C16: at (1.094, -3.322, 2.224)
C17: at (-0.169, 1.775, -1.847)
C18: at (-0.103, 3.018, -1.231)
H19: at (-2.016, 5.207, 0.257)
H20: at (-0.450, 5.389, -0.263)
H21: at (-3.243, 3.145, 0.022)
H22: at (-3.344, 0.946, -1.073)
H23: at (-2.393, -0.608, -2.733)
H24: at (-0.766, -0.385, -3.335)
H25: at (-0.522, -3.296, -1.480)
H26: at (-0.564, -0.342, 0.276)
H27: at (1.750, -0.523, 0.415)
H28: at (3.699, -0.490, 1.932)
H29: at (3.997, -2.267, 3.626)
H30: at (2.320, -4.086, 3.798)
H31: at (0.349, -4.101, 2.289)
H32: at (0.699, 1.397, -2.371)
H33: at (0.810, 3.598, -1.278)

**C#CCOCOCC1CCC1**

Relaxed:
C1: at (2.309, -3.524, -1.857)
C2: at (1.227, -3.031, -1.666)
C3: at (-0.084, -2.416, -1.429)
O4: at (-0.330, -1.303, -2.272)
C5: at (0.526, -0.218, -2.009)
O6: at (0.355, 0.313, -0.733)
C7: at (-0.893, 0.976, -0.570)
C8: at (-1.007, 1.466, 0.848)
C9: at (0.139, 2.304, 1.459)
C10: at (-0.114, 1.580, 2.799)
C11: at (-0.826, 0.460, 2.008)
H12: at (3.259, -3.967, -2.028)
H13: at (-0.871, -3.133, -1.647)
H14: at (-0.161, -2.124, -0.380)
H15: at (1.569, -0.528, -2.069)
H16: at (0.289, 0.517, -2.780)
H17: at (-0.945, 1.816, -1.275)
H18: at (-1.712, 0.289, -0.803)
H19: at (-1.957, 1.993, 0.957)
H20: at (0.047, 3.388, 1.433)
H21: at (1.093, 2.008, 1.027)
H22: at (-0.820, 2.133, 3.420)
H23: at (0.749, 1.306, 3.401)
H24: at (-1.718, 0.012, 2.438)
H25: at (-0.123, -0.321, 1.723)

0.608 eV higher:
C1: at (2.309, -3.524, -1.857)
C2: at (1.227, -3.031, -1.666)
C3: at (-0.084, -2.416, -1.429)
O4: at (-0.330, -1.303, -2.272)
C5: at (0.526, -0.218, -2.009)
O6: at (0.355, 0.313, -0.733)
C7: at (-0.893, 0.976, -0.570)
C8: at (-1.007, 1.466, 0.848)
C9: at (0.139, 2.304, 1.459)
C10: at (-0.010, 1.547, 2.872)
C11: at (-0.826, 0.460, 2.008)
H12: at (3.259, -3.967, -2.028)
H13: at (-0.871, -3.133, -1.647)
H14: at (-0.161, -2.124, -0.380)
H15: at (1.569, -0.528, -2.069)
H16: at (0.289, 0.517, -2.780)
H17: at (-0.945, 1.816, -1.275)
H18: at (-1.712, 0.289, -0.803)
H19: at (-1.957, 1.993, 0.957)
H20: at (0.047, 3.388, 1.433)
H21: at (1.093, 2.008, 1.027)
H22: at (-0.820, 2.133, 3.420)
H23: at (0.749, 1.306, 3.401)
H24: at (-1.718, 0.012, 2.438)
H25: at (-0.123, -0.321, 1.723)

**CCCSSCCC**

Relaxed:
C1: at (2.368, 2.007, 0.329)
C2: at (1.829, 0.787, 1.065)
C3: at (0.339, 0.909, 1.323)
S4: at (-0.383, -0.518, 2.187)
S5: at (-0.119, -2.058, 0.885)
C6: at (-1.689, -2.098, -0.034)
C7: at (-1.985, -0.863, -0.869)
C8: at (-0.957, -0.604, -1.960)
H9: at (3.436, 1.913, 0.143)
H10: at (1.870, 2.133, -0.632)
H11: at (2.208, 2.916, 0.909)
H12: at (2.346, 0.655, 2.017)
H13: at (2.011, -0.115, 0.479)
H14: at (-0.206, 1.080, 0.395)
H15: at (0.128, 1.747, 1.992)
H16: at (-2.486, -2.287, 0.682)
H17: at (-1.588, -2.982, -0.669)
H18: at (-2.973, -0.994, -1.317)
H19: at (-2.064, -0.003, -0.202)
H20: at (-0.909, -1.444, -2.654)
H21: at (-1.211, 0.288, -2.533)
H22: at (0.038, -0.467, -1.538)

0.260 eV higher:
C1: at (2.363, 1.957, 0.339)
C2: at (1.830, 0.798, 1.090)
C3: at (0.319, 0.901, 1.317)
S4: at (-0.376, -0.529, 2.173)
S5: at (-0.116, -2.049, 0.874)
C6: at (-1.696, -2.082, -0.007)
C7: at (-1.999, -0.853, -0.853)
C8: at (-0.938, -0.625, -1.959)
H9: at (3.405, 1.891, 0.181)
H10: at (1.840, 2.140, -0.656)
H11: at (2.223, 2.940, 0.895)
H12: at (2.325, 0.638, 2.040)
H13: at (2.019, -0.124, 0.480)
H14: at (-0.204, 1.103, 0.372)
H15: at (0.090, 1.758, 1.992)
H16: at (-2.505, -2.315, 0.705)
H17: at (-1.620, -2.983, -0.630)
H18: at (-2.934, -0.966, -1.353)
H19: at (-2.059, 0.004, -0.220)
H20: at (-0.924, -1.468, -2.649)
H21: at (-1.189, 0.325, -2.514)
H22: at (0.043, -0.482, -1.547)

**C/C(=C\S(C)(=O)=O)CCl**

8.357 eV higher:
C1: at (-1.002, 1.371, 0.086)
C2: at (-0.145, 0.511, -0.754)
C3: at (0.817, -0.433, -0.343)
S4: at (1.195, -0.325, 1.102)
C5: at (0.226, -1.394, 2.055)
O6: at (2.612, -1.199, 1.299)
O7: at (1.187, 0.858, 1.807)
C8: at (-0.537, 0.352, -2.389)
Cl9: at (-2.015, -0.225, -2.747)
H10: at (-0.956, 2.317, -0.652)
H11: at (-1.953, 1.107, -0.295)
H12: at (-0.845, 1.498, 1.069)
H13: at (1.243, -0.995, -1.178)
H14: at (0.391, -1.322, 2.818)
H15: at (-0.786, -0.696, 2.015)
H16: at (0.147, -2.446, 1.491)
H17: at (-0.526, 1.430, -2.814)
H18: at (0.360, -0.185, -2.834)

Relaxed:
C1: at (-1.034, 1.386, -0.083)
C2: at (-0.164, 0.474, -0.886)
C3: at (0.836, -0.287, -0.427)
S4: at (1.392, -0.382, 1.242)
C5: at (0.197, -1.426, 2.018)
O6: at (2.639, -1.086, 1.204)
O7: at (1.310, 0.906, 1.865)
C8: at (-0.452, 0.421, -2.357)
Cl9: at (-2.054, -0.321, -2.661)
H10: at (-0.999, 2.389, -0.510)
H11: at (-2.068, 1.046, -0.148)
H12: at (-0.727, 1.446, 0.954)
H13: at (1.406, -0.935, -1.080)
H14: at (0.516, -1.525, 3.053)
H15: at (-0.780, -0.954, 1.962)
H16: at (0.198, -2.394, 1.525)
H17: at (-0.495, 1.421, -2.780)
H18: at (0.277, -0.176, -2.893)

**C/N=C(/[SiH3])CC(F)F**

Relaxed:
C1: at (1.157, 2.026, 0.116)
N2: at (0.574, 1.042, 1.023)
C3: at (0.211, -0.102, 0.580)
Si4: at (-0.574, -1.213, 1.892)
C5: at (0.359, -0.569, -0.858)
C6: at (-0.952, -0.532, -1.603)
F7: at (-1.891, -1.257, -0.935)
F8: at (-1.417, 0.743, -1.678)
H9: at (2.158, 1.715, -0.191)
H10: at (0.548, 2.176, -0.776)
H11: at (1.246, 2.970, 0.642)
H12: at (-0.494, -2.622, 1.454)
H13: at (0.166, -1.045, 3.153)
H14: at (-1.987, -0.845, 2.078)
H15: at (1.074, 0.038, -1.411)
H16: at (0.709, -1.601, -0.870)
H17: at (-0.889, -0.925, -2.617)

0.673 eV higher:
C1: at (1.119, 1.988, 0.111)
N2: at (0.593, 1.101, 1.108)
C3: at (0.203, -0.103, 0.572)
Si4: at (-0.563, -1.222, 1.892)
C5: at (0.396, -0.554, -0.888)
C6: at (-0.953, -0.501, -1.562)
F7: at (-1.913, -1.266, -0.932)
F8: at (-1.391, 0.739, -1.645)
H9: at (2.127, 1.719, -0.181)
H10: at (0.489, 2.160, -0.753)
H11: at (1.290, 2.947, 0.638)
H12: at (-0.528, -2.605, 1.538)
H13: at (0.176, -1.057, 3.169)
H14: at (-1.998, -0.839, 2.076)
H15: at (1.078, 0.014, -1.433)
H16: at (0.677, -1.619, -0.914)
H17: at (-0.886, -0.878, -2.494)